## Bond strengths (calculated, isolated molecules, 298.15 K, ±1.8 kJ/mol)

### C=CCCN=NC

| bond | radicals formed | bond dissociation enthalpy (kJ/mol) |
| --- | --- | --- |
| C-H | [CH]=CCCN=NC + hydrogen atom ([H]) | 466.0 |
| C-H | C=[C]CCN=NC + hydrogen atom ([H]) | 452.2 |
| C-C | vinyl radical ([CH]=C) + [CH2]CN=NC | 421.4 |
| C-H | [CH2]N=NCCC=C + hydrogen atom ([H]) | 373.1 |
| C-H | C=C[CH]CN=NC + hydrogen atom ([H]) | 360.4 |
| C-H | C=CC[CH]N=NC + hydrogen atom ([H]) | 357.0 |
| C-C | allyl radical ([CH2]C=C) + [CH2]N=NC | 264.3 |
| C-N | [CH2]CC=C + CN=[N] | 227.1 |
| C-N | C=CCCN=[N] + methyl radical ([CH3]) | 223.4 |

### CN=NC

| bond | radicals formed | bond dissociation enthalpy (kJ/mol) |
| --- | --- | --- |
| C-H | [CH2]N=NC + hydrogen atom ([H]) | 372.4 |
| C-N | methyl radical ([CH3]) + CN=[N] | 223.8 |

### CN=NCBr

| bond | radicals formed | bond dissociation enthalpy (kJ/mol) |
| --- | --- | --- |
| C-H | [CH2]N=NCBr + hydrogen atom ([H]) | 361.9 |
| C-H | CN=N[CH]Br + hydrogen atom ([H]) | 354.2 |
| C-Br | [CH2]N=NC + bromine atom ([Br]) | 236.5 |
| C-N | methyl radical ([CH3]) + [N]=NCBr | 227.8 |
| C-N | CN=[N] + [CH2]Br | 215.2 |

### CN=NCC(=O)O

| bond | radicals formed | bond dissociation enthalpy (kJ/mol) |
| --- | --- | --- |
| O-H | CN=NCC([O])=O + hydrogen atom ([H]) | 461.6 |
| C-O | CN=NC[C]=O + hydroxyl radical ([OH]) | 453.6 |
| C-H | [CH2]N=NCC(=O)O + hydrogen atom ([H]) | 370.2 |
| C-H | CN=N[CH]C(=O)O + hydrogen atom ([H]) | 356.2 |
| C-C | [CH2]N=NC + O=[C]O | 324.9 |
| C-N | methyl radical ([CH3]) + [N]=NCC(=O)O | 231.9 |
| C-N | CN=[N] + [CH2]C(=O)O | 196.5 |

### CN=NCC(C)(C)C

| bond | radicals formed | bond dissociation enthalpy (kJ/mol) |
| --- | --- | --- |
| C-H | [CH2]C(C)(C)CN=NC + hydrogen atom ([H]) | 429.7 |
| C-H | [CH2]N=NCC(C)(C)C + hydrogen atom ([H]) | 371.4 |
| C-C | CN=NC[C](C)C + methyl radical ([CH3]) | 369.9 |
| C-H | CN=N[CH]C(C)(C)C + hydrogen atom ([H]) | 358.9 |
| C-C | [CH2]N=NC + tert-butyl radical (C[C](C)C) | 316.1 |
| C-N | CN=[N] + [CH2]C(C)(C)C | 230.0 |
| C-N | methyl radical ([CH3]) + CC(C)(C)CN=[N] | 221.8 |

### CN=NCC(C)=O

| bond | radicals formed | bond dissociation enthalpy (kJ/mol) |
| --- | --- | --- |
| C-H | [CH2]C(=O)CN=NC + hydrogen atom ([H]) | 401.1 |
| C-H | [CH2]N=NCC(C)=O + hydrogen atom ([H]) | 370.1 |
| C-C | CN=NC[C]=O + methyl radical ([CH3]) | 355.0 |
| C-H | CN=N[CH]C(C)=O + hydrogen atom ([H]) | 349.7 |
| C-C | [CH2]N=NC + acetyl radical (C[C]=O) | 291.4 |
| C-N | methyl radical ([CH3]) + CC(=O)CN=[N] | 227.7 |
| C-N | CN=[N] + [CH2]C(C)=O | 193.7 |

### CN=NCC(N)=O

| bond | radicals formed | bond dissociation enthalpy (kJ/mol) |
| --- | --- | --- |
| N-H | CN=NCC([NH])=O + hydrogen atom ([H]) | 480.5 |
| C-N | CN=NC[C]=O + amino radical ([NH2]) | 422.3 |
| C-H | [CH2]N=NCC(N)=O + hydrogen atom ([H]) | 369.1 |
| C-H | CN=N[CH]C(N)=O + hydrogen atom ([H]) | 353.7 |
| C-C | [CH2]N=NC + N[C]=O | 315.4 |
| C-N | methyl radical ([CH3]) + [N]=NCC(N)=O | 230.0 |
| C-N | CN=[N] + [CH2]C(N)=O | 212.1 |